**Molecules in contact, calculated (gas phase, best geometry found, against the relaxed molecules far apart, ±0.1 kcal/mol)**

| pair | binding energy (kcal/mol) |
| --- | --- |
| COCCN=O with acetone, CC(C)=O | 3.9 |
| C#CCP with trimethylamine, CN(C)C | 4.5 |
| C[P@@H]C=O with ethylene oxide, C1CO1 | 5.2 |
| CCC#N with methyl formate, COC=O | 5.3 |
| CC(=O)SCCl with dimethylamine, CNC | 6.1 |
| NC[C@@H](Br)CF with 2-pyridone, O=c1cccc[nH]1 | 7.4 |
| C/C=N/O with water, O | 7.9 |
| chloride, [Cl-] with hydroxylamine, NO | 12.9 |

23
COCCN=O and CC(C)=O, binding energy 3.9 kcal/mol
C 2.171 0.275 0.645
O 1.003 -0.501 0.829
C 0.144 0.109 1.768
C -1.036 -0.817 1.976
N -1.830 -0.319 3.122
O -3.003 -0.186 2.872
H 2.792 -0.242 -0.081
H 1.921 1.271 0.271
H 2.723 0.371 1.584
H -0.190 1.083 1.396
H 0.664 0.260 2.720
H -1.670 -0.901 1.095
H -0.666 -1.799 2.278
C -1.482 -0.275 -1.741
C -0.319 0.681 -1.704
C 0.884 0.293 -2.523
O -0.350 1.705 -1.054
H -2.311 0.116 -1.160
H -1.796 -0.443 -2.771
H -1.164 -1.238 -1.338
H 1.250 -0.679 -2.193
H 1.665 1.040 -2.420
H 0.602 0.196 -3.572

22
C#CCP and CN(C)C, binding energy 4.5 kcal/mol
C -2.135 -2.417 1.302
C -0.955 -2.266 1.102
C 0.464 -2.052 0.874
P 1.278 -0.856 2.044
H -3.172 -2.555 1.481
H 1.008 -2.995 0.945
H 0.626 -1.648 -0.124
H 0.893 -1.514 3.236
H 0.221 0.072 2.115
C 1.205 2.016 -0.591
N 0.304 0.883 -0.689
C 0.283 0.370 -2.046
C -1.035 1.263 -0.277
H 0.892 2.852 -1.235
H 2.210 1.713 -0.881
H 1.238 2.368 0.439
H 1.286 0.065 -2.341
H -0.376 -0.497 -2.101
H -0.077 1.120 -2.768
H -1.462 2.039 -0.931
H -1.687 0.391 -0.296
H -1.010 1.650 0.740

16
C[P@@H]C=O and C1CO1, binding energy 5.2 kcal/mol
C 0.945 0.858 1.968
P 2.134 1.017 0.582
C 1.605 -0.424 -0.429
O 1.196 -1.466 0.033
H 1.080 1.690 2.655
H 1.168 -0.068 2.495
H -0.082 0.831 1.613
H 1.460 1.957 -0.224
H 1.761 -0.314 -1.519
C -1.803 -0.595 -0.319
C -1.471 -0.666 -1.738
O -1.063 0.458 -0.950
H -2.806 -0.322 -0.021
H -1.228 -1.191 0.377
H -0.665 -1.318 -2.047
H -2.230 -0.447 -2.476